**Reaction energies (computed, gas phase, 298.15 K, ±3 kJ/mol)**

| reaction | type | heat of reaction (kJ/mol) | ΔG (kJ/mol) | log10 K |
| --- | --- | --- | --- | --- |
| CN1CCOC(N)C1Cl + Cl (hydrogen chloride) = CN1CCOC(N)C1 + ClCl (chlorine) | reverse of the chlorination of a saturated carbon | 146.5 | 143.5 | -25.1 |
| CN1CCOC(N)(Cl)C1 + Cl (hydrogen chloride) = CN1CCOC(N)C1 + ClCl (chlorine) | reverse of the chlorination of a saturated carbon | 139.2 | 136.3 | -23.9 |
| CN1C=COCC1 + O (water) = CN1CCOC(O)C1 | reverse of the loss of water | -56.0 | -5.2 | 0.9 |
| CN1CCOC(O)(Cl)C1 + Cl (hydrogen chloride) = CN1CCOC(O)C1 + ClCl (chlorine) | reverse of the chlorination of a saturated carbon | 143.1 | 141.4 | -24.8 |
| OC1CN(CCl)CCO1 + Cl (hydrogen chloride) = CN1CCOC(O)C1 + ClCl (chlorine) | reverse of the chlorination of a saturated carbon | 135.9 | 135.6 | -23.7 |
| CN1CCOC(=O)C1 + [H][H] (hydrogen) = CN1CCOC(O)C1 | reverse of the loss of hydrogen from the alcohol | -38.6 | 1.3 | -0.2 |
| CN1CCOCC1Cl + Cl (hydrogen chloride) = CN1CCOCC1 + ClCl (chlorine) | reverse of the chlorination of a saturated carbon | 144.3 | 142.4 | -24.9 |
| CN1CCOC(Cl)C1 + Cl (hydrogen chloride) = CN1CCOCC1 + ClCl (chlorine) | reverse of the chlorination of a saturated carbon | 136.2 | 133.9 | -23.5 |
| COC1CN(F)C(Cl)CO1 + Cl (hydrogen chloride) = COC1CN(F)CCO1 + ClCl (chlorine) | reverse of the chlorination of a saturated carbon | 123.4 | 120.6 | -21.1 |
| FN1CCOC(OCCl)C1 + Cl (hydrogen chloride) = COC1CN(F)CCO1 + ClCl (chlorine) | reverse of the chlorination of a saturated carbon | 129.9 | 126.7 | -22.2 |